Conformers, calculated (gas phase, atoms numbered as in the SMILES, hydrogens last, from a machine-learned potential, ±0.1 kcal/mol)

**CP(C)N(N)[C@@H](N)c1nnon1**

conformer: shape | relative energy (kcal/mol)
1: C1-P2-N4-N5 41°; P2-N4-N5-H19 136°; P2-N4-C6-N7 87°; N4-C6-N7-H22 156°; N4-C6-C8-N9 37° | 0.00
2: C1-P2-N4-N5 56°; P2-N4-N5-H19 97°; P2-N4-C6-N7 138°; N4-C6-N7-H22 -75°; N4-C6-C8-N9 38° | 0.08
3: C1-P2-N4-N5 62°; P2-N4-N5-H19 101°; P2-N4-C6-N7 -77°; N4-C6-N7-H22 -161°; N4-C6-C8-N9 56° | 0.76
4: C1-P2-N4-N5 39°; P2-N4-N5-H19 -53°; P2-N4-C6-N7 -59°; N4-C6-N7-H22 -53°; N4-C6-C8-N9 48° | 1.98
5: C1-P2-N4-N5 61°; P2-N4-N5-H19 95°; P2-N4-C6-N7 53°; N4-C6-N7-H22 59°; N4-C6-C8-N9 104° | 3.45

**CNC(=O)NN**

1: C1-N2-C3-O4 -9°; N2-C3-N5-N6 16°; C3-N5-N6-H12 98° | 0.00
2: C1-N2-C3-O4 -10°; N2-C3-N5-N6 169°; C3-N5-N6-H12 -22° | 0.38
3: C1-N2-C3-O4 -166°; N2-C3-N5-N6 168°; C3-N5-N6-H12 -22° | 1.55
4: C1-N2-C3-O4 -11°; N2-C3-N5-N6 21°; C3-N5-N6-H12 -87° | 2.43
5: C1-N2-C3-O4 -144°; N2-C3-N5-N6 37°; C3-N5-N6-H12 -93° | 6.24

**OC(O)/C=C/Cl**

1: H7-O1-C2-O3 66°; O1-C2-O3-H9 57°; O1-C2-C4-C5 125° | 0.00
2: H7-O1-C2-O3 -59°; O1-C2-O3-H9 -60°; O1-C2-C4-C5 17° | 0.56
3: H7-O1-C2-O3 64°; O1-C2-O3-H9 55°; O1-C2-C4-C5 -108° | 1.28
4: H7-O1-C2-O3 -77°; O1-C2-O3-H9 79°; O1-C2-C4-C5 133° | 3.45
5: H7-O1-C2-O3 -80°; O1-C2-O3-H9 80°; O1-C2-C4-C5 117° | 4.24

**OC(O)/C=C\Cl**

1: H7-O1-C2-O3 -59°; O1-C2-O3-H9 -66°; O1-C2-C4-C5 -147° | 0.00
2: H7-O1-C2-O3 -55°; O1-C2-O3-H9 -72°; O1-C2-C4-C5 124° | 2.17
3: H7-O1-C2-O3 -81°; O1-C2-O3-H9 78°; O1-C2-C4-C5 -121° | 2.58
4: H7-O1-C2-O3 -58°; O1-C2-O3-H9 -64°; O1-C2-C4-C5 -3° | 3.24

**N#Cc1ccc(CC(=O)O/N=C\C(=O)O)cc1**

1: C5-C6-C7-C8 99°; C6-C7-C8-O9 -103°; C7-C8-O10-N11 -178°; C8-O10-N11-C12 176°; N11-C12-C13-O14 -7° | 0.00
2: C5-C6-C7-C8 77°; C6-C7-C8-O9 102°; C7-C8-O10-N11 177°; C8-O10-N11-C12 -177°; N11-C12-C13-O14 15° | 0.00
3: C5-C6-C7-C8 91°; C6-C7-C8-O9 131°; C7-C8-O10-N11 -178°; C8-O10-N11-C12 -155°; N11-C12-C13-O14 -98° | 0.88

**N#C[C@@H]1C=CCC[C@@H]1Cc1ccccc1**

1: C7-C8-C9-C10 180°; C8-C9-C10-C11 107° | 0.00
2: C7-C8-C9-C10 66°; C8-C9-C10-C11 -107° | 1.08
3: C7-C8-C9-C10 61°; C8-C9-C10-C11 69° | 1.80
4: C7-C8-C9-C10 144°; C8-C9-C10-C11 116° | 4.68
5: C7-C8-C9-C10 -61°; C8-C9-C10-C11 76° | 5.09